**Geometry and vibrations, calculated (isolated molecules, Å, at the energy minimum)**

C#C[C@]1(S(C)(=O)=O)CCSC[C@H]1C[C@@H]1CCC[C@H]([N+](=O)[O-])C1, C15H23NO4S2:

45
C15H23NO4S2
S 3.1968 -2.7710 -1.1811
H 2.9443 0.6924 -2.4806
H -1.5888 -0.7736 -1.0171
H 2.3959 2.9248 -1.2387
C 1.6397 0.1018 -0.8608
C -3.9455 0.2953 1.2658
C 0.5616 0.8949 -1.4559
H -0.9893 0.3739 3.0763
H 1.7047 -3.0933 0.5868
H 4.0145 2.1348 -1.1622
H -2.6792 1.8418 2.0679
O 3.5420 0.4527 0.9634
C -2.0313 -0.7049 -0.0235
H 3.4836 3.2284 0.1440
H -0.0679 -2.0004 1.4048
H -3.4426 0.8375 3.2854
C 3.7704 -1.1491 -1.7117
H -1.0352 2.0728 -2.5554
H -4.2993 -0.6998 1.5386
S 2.4642 1.1893 0.3644
O 1.4597 1.7731 1.2046
C 2.1877 -2.1982 0.1957
C 3.1629 2.4994 -0.5972
C -3.2454 0.2089 -0.0780
H 4.4225 -0.7243 -0.9512
H -0.7577 0.8639 0.6856
C 0.2291 -0.9956 1.0853
H 0.8549 -0.5947 1.8848
H 2.8325 -1.7951 0.9736
C 1.0898 -1.1930 -0.1737
H -1.9548 -1.0519 2.7105
C -2.9582 0.8126 2.3094
C -1.6984 -0.0458 2.3610
C -1.0335 -0.1470 0.9889
H -4.8143 0.9509 1.1956
O -4.2950 0.3606 -2.1561
N -4.1842 -0.3001 -1.1319
H -2.3547 -1.7055 0.2761
C -0.2702 1.5301 -2.0545
H 4.3530 -1.3132 -2.6171
H -2.9562 1.1964 -0.4328
H 0.4806 -1.6551 -0.9561
C 2.5971 -0.2404 -2.0340
O -4.7605 -1.3544 -0.9144
H 1.9749 -0.7298 -2.7847

Vibrational wavenumbers, cm⁻¹: 18, 31, 38, 55, 64, 82, 121, 122, 137, 157, 174, 186, 204, 215, 226, 252, 264, 266, 277, 300, 318, 322, 353, 362, 378, 400, 423, 436, 464, 472, 502, 521, 529, 542, 558, 575, 590, 660, 675, 701, 728, 750, 755, 787, 814, 816, 835, 868, 876, 901, 921, 934, 955, 968, 971, 973, 991, 1001, 1027, 1038, 1059, 1072, 1097, 1113, 1114, 1129, 1145, 1155, 1172, 1177, 1190, 1217, 1232, 1256, 1265, 1273, 1290, 1305, 1310, 1325, 1336, 1341, 1347, 1352, 1361, 1368, 1374, 1382, 1385, 1391, 1394, 1405, 1411, 1424, 1458, 1464, 1465, 1476, 1485, 1489, 1491, 1495, 1498, 1512, 1604, 2162, 3010, 3013, 3031, 3033, 3037, 3050, 3050, 3063, 3067, 3070, 3072, 3077, 3086, 3089, 3094, 3095, 3102, 3114, 3127, 3129, 3166, 3184, 3446
Zero-point energy: 10.158 eV
Entropy at 298.15 K (vibrations below 60 cm^-1 counted as 60): 643.8 J/(mol K)
Rotational constants (GHz): 0.400, 0.151, 0.141

C#C[C@]1(S(C)(=O)=O)CCSC[C@H]1C[C@@H]1CCC[C@@H]([N+](=O)[O-])C1, C15H23NO4S2:

45
C15H23NO4S2
C 0.8543 0.5103 -0.6522
C -0.1239 3.3237 1.8264
C -0.4834 -1.4521 -1.7628
H 1.1408 -0.4009 1.9371
N -0.7269 0.7876 3.4823
H 1.2563 0.9851 3.9867
O -1.4170 1.4599 4.2274
H 1.4373 3.0006 0.3702
H 0.4011 1.0255 -1.4952
C 0.6597 1.3157 3.1355
H 0.0662 -0.0340 -3.2923
C 0.6374 2.8340 3.0541
H -0.0547 4.4099 1.7682
C -0.7260 -2.8901 -1.6327
H 1.6811 3.1508 2.9881
H -3.6396 -0.7326 0.1937
H 1.4870 -1.5514 -4.6258
C 0.5800 -1.0055 -0.7164
H -1.1847 3.0840 1.9394
C -0.0697 -1.1116 -3.2086
C 1.2077 -1.8336 -3.6122
H -0.1869 3.0113 -0.3104
H -0.6934 0.8827 0.7715
H 2.6158 -1.5084 -0.2264
C 1.1521 0.6838 1.8460
H 1.0595 -2.9132 -3.5900
O -1.0572 -0.3010 3.0295
O -1.9376 0.7622 -1.4713
C 0.3542 1.1610 0.6330
H 1.9317 0.6753 -0.7384
S -2.1230 -0.6610 -1.5233
H -0.8808 -1.4055 -3.8753
C -0.9187 -4.0740 -1.5139
H -1.9872 -0.8899 0.8418
O -2.9987 -1.2145 -2.5133
S 2.6211 -1.3993 -2.5739
C 0.4033 2.6829 0.5462
H 0.2245 3.2511 3.9688
H -2.7792 -2.2913 0.0428
H -1.0976 -5.1168 -1.4199
C 1.8742 -1.7867 -0.9753
H 2.1957 0.9908 1.7258
H 0.2113 -1.3426 0.2576
C -2.6716 -1.2117 0.0617
H 1.7055 -2.8606 -0.9042

Vibrational wavenumbers, cm⁻¹: 22, 33, 42, 58, 77, 92, 111, 132, 137, 143, 149, 190, 196, 212, 227, 246, 274, 284, 302, 310, 332, 354, 372, 383, 399, 418, 429, 447, 470, 479, 503, 538, 547, 561, 566, 578, 610, 656, 665, 674, 702, 739, 767, 774, 800, 839, 846, 860, 873, 878, 903, 925, 937, 956, 962, 972, 981, 991, 1006, 1028, 1054, 1066, 1078, 1104, 1106, 1128, 1133, 1147, 1175, 1178, 1204, 1213, 1240, 1246, 1254, 1267, 1286, 1303, 1312, 1320, 1340, 1342, 1347, 1352, 1358, 1365, 1366, 1384, 1384, 1389, 1395, 1402, 1408, 1420, 1457, 1467, 1470, 1475, 1476, 1483, 1490, 1493, 1498, 1507, 1596, 2165, 3006, 3024, 3028, 3033, 3034, 3046, 3058, 3059, 3060, 3063, 3065, 3076, 3083, 3091, 3106, 3112, 3114, 3121, 3126, 3126, 3166, 3187, 3456
Zero-point energy: 10.157 eV
Entropy at 298.15 K (vibrations below 60 cm^-1 counted as 60): 638.9 J/(mol K)
Rotational constants (GHz): 0.382, 0.173, 0.150

CC(=O)O/C=C/c1ccc(Cl)cc1, C10H9ClO2:

22
C10H9ClO2
H -2.4360 -0.0874 4.3702
H -0.1601 -2.3368 -1.9500
C 1.4314 -1.4967 -3.1026
H -0.1590 1.3131 0.9426
Cl 3.4455 -0.4045 -4.5317
C -0.5924 0.3258 0.9589
H 1.6617 1.1888 -0.3359
C 0.5693 -1.5403 -2.0144
C -1.7929 1.1668 2.7787
H 3.1789 1.2841 -2.2690
C 2.4402 0.5002 -2.1939
C 0.6173 -0.5734 -1.0075
C 2.3606 -0.4711 -3.1853
O -1.2914 2.2495 2.6591
C 1.5759 0.4415 -1.1122
H -0.8730 -1.5927 0.2184
H 1.3846 -2.2463 -3.8782
H -3.7229 0.4629 3.3090
O -1.5081 0.1094 1.9660
C -2.8038 0.7665 3.8059
H -2.9953 1.6030 4.4675
C -0.3306 -0.6624 0.1044

Vibrational wavenumbers, cm⁻¹: 20, 42, 60, 74, 88, 134, 190, 231, 242, 307, 368, 405, 414, 439, 513, 525, 597, 641, 661, 697, 722, 826, 836, 840, 867, 954, 957, 970, 980, 1012, 1033, 1071, 1120, 1124, 1144, 1200, 1233, 1260, 1300, 1319, 1331, 1346, 1411, 1436, 1480, 1487, 1533, 1613, 1646, 1714, 1819, 3068, 3143, 3175, 3183, 3185, 3191, 3214, 3215, 3235
Zero-point energy: 4.515 eV
Entropy at 298.15 K (vibrations below 60 cm^-1 counted as 60): 476.1 J/(mol K)
Rotational constants (GHz): 3.059, 0.214, 0.201

Sc1cccnc1-c1ccc(Cl)cc1, C11H8ClNS:

22
C11H8ClNS
Cl -0.7873 5.0826 0.2162
H 0.0857 -4.6735 0.3049
C 0.6644 2.8345 0.5646
C -0.1784 0.6155 0.0861
C -0.0290 -0.8604 0.0808
C -0.5543 3.3685 0.1691
C 0.0763 -3.5969 0.2208
H 1.7914 1.0371 0.8355
C 1.0477 -1.5316 -0.5252
H -1.7986 -3.3381 1.2504
H -2.2065 0.5228 -0.5911
H 1.4518 3.4874 0.9107
C 0.8474 1.4577 0.5176
H 1.7746 0.4222 -1.5935
S 2.3550 -0.7710 -1.4345
C 1.0882 -2.9231 -0.4395
C -0.9711 -2.8538 0.7492
C -1.5927 2.5499 -0.2562
H 1.8994 -3.4649 -0.9068
N -1.0274 -1.5263 0.6782
H -2.5354 2.9859 -0.5511
C -1.4011 1.1756 -0.2861

Vibrational wavenumbers, cm⁻¹: 47, 56, 82, 141, 174, 210, 244, 276, 308, 339, 391, 417, 446, 462, 501, 545, 567, 638, 648, 727, 732, 781, 802, 807, 845, 853, 930, 953, 971, 987, 994, 1032, 1050, 1062, 1116, 1121, 1124, 1157, 1197, 1236, 1258, 1302, 1324, 1330, 1424, 1462, 1469, 1534, 1597, 1615, 1620, 1645, 2714, 3179, 3186, 3190, 3200, 3212, 3213, 3216
Zero-point energy: 4.319 eV
Entropy at 298.15 K (vibrations below 60 cm^-1 counted as 60): 457.3 J/(mol K)
Rotational constants (GHz): 1.292, 0.280, 0.241

N#C[C@H](C=O)/C=C/C1CC1, C8H9NO:

19
C8H9NO
H -0.9711 0.2332 1.1446
N -1.7459 -1.5154 -2.9374
H 0.4315 -1.2291 -1.1495
C -2.3127 1.2907 -1.0430
H 2.2390 -0.1985 2.6930
O -3.0644 1.9750 -0.4035
C -0.8343 -0.2311 0.1765
H 3.5695 0.1981 0.5834
C 2.5120 0.4106 0.5721
H 2.2119 1.2372 -0.0539
C -2.0586 -0.1806 -0.7084
C 0.3389 -0.7567 -0.1765
H -1.7157 1.6920 -1.8785
C 1.5554 -0.7552 0.6626
H 2.0290 -1.7231 0.7583
C -1.8931 -0.9464 -1.9418
C 1.7184 0.1761 1.8258
H -2.9311 -0.5467 -0.1667
H 0.9210 0.8698 2.0428

Vibrational wavenumbers, cm⁻¹: 36, 59, 94, 105, 133, 175, 221, 320, 336, 405, 471, 509, 530, 674, 782, 815, 820, 856, 906, 936, 976, 998, 1037, 1052, 1059, 1083, 1093, 1130, 1141, 1204, 1231, 1233, 1283, 1338, 1353, 1407, 1417, 1474, 1517, 1710, 1787, 2296, 2963, 3082, 3146, 3150, 3157, 3164, 3182, 3238, 3250
Zero-point energy: 4.112 eV
Entropy at 298.15 K (vibrations below 60 cm^-1 counted as 60): 425.6 J/(mol K)
Rotational constants (GHz): 2.004, 0.754, 0.597

CO[C@H]1[C@H]2[C@H](C)[C@H]([N+](=O)[O-])CN[C@@H]2N(C(C)=O)CN1B(O)O, C11H21BN4O6:

43
C11H21BN4O6
C -0.4183 -3.2528 0.1207
O 3.0023 -0.4119 2.5094
O -1.8680 2.9780 -0.6496
H -1.1063 -4.0841 -0.0380
H 3.7317 1.9849 0.5387
H 0.4539 -0.9268 3.6199
C -0.8854 0.5018 -0.7038
N 1.5639 0.5667 0.8544
C 1.3555 1.4316 -0.3004
H 1.7851 0.9834 -1.2022
C -0.1065 -0.7438 -0.2976
H 1.0841 -1.3620 1.4193
C -0.0298 -0.0074 3.2830
C 0.5659 -0.4791 1.0397
B 2.8138 0.5288 1.5315
C -1.0556 -1.9419 -0.3252
C -1.7527 -2.0347 -1.6833
H 3.8882 -0.3581 2.8704
N -1.3416 0.3429 -2.0802
O -0.4611 -0.1233 1.9410
H -0.5052 4.9345 -0.0030
N -0.0452 1.6708 -0.5373
C -2.3558 -0.7028 -2.1144
O 3.8570 1.3874 1.2732
H -0.1877 -3.2195 1.1841
H 0.6788 -0.9189 -1.0335
H -1.8718 -1.7164 0.3690
H 0.6591 3.9429 0.8961
C -0.6695 2.8815 -0.4343
H -2.5391 -2.7868 -1.6518
H 0.6718 0.8192 3.4050
H -1.7367 0.6300 -0.0257
H -3.1885 -0.4995 -1.4260
O 0.3469 -2.5186 -2.6733
H 0.9248 4.2856 -0.8184
H -2.7581 -0.7932 -3.1207
H 0.4979 -3.4595 -0.4277
H -1.7726 1.2177 -2.3584
N -0.8653 -2.5189 -2.8108
C 0.1645 4.0843 -0.0645
H -0.9174 0.1823 3.8790
O -1.4508 -2.8812 -3.8196
H 1.8435 2.3869 -0.1346

Vibrational wavenumbers, cm⁻¹: 34, 40, 50, 61, 75, 88, 102, 105, 132, 145, 160, 182, 197, 198, 223, 226, 240, 266, 278, 291, 317, 335, 360, 377, 401, 407, 427, 437, 471, 481, 502, 521, 543, 558, 578, 583, 601, 655, 665, 670, 734, 812, 829, 853, 871, 903, 907, 938, 956, 975, 982, 991, 1019, 1025, 1038, 1058, 1070, 1092, 1100, 1112, 1128, 1135, 1149, 1165, 1169, 1183, 1194, 1223, 1226, 1264, 1282, 1288, 1296, 1309, 1323, 1350, 1367, 1373, 1386, 1389, 1403, 1406, 1413, 1415, 1418, 1428, 1433, 1441, 1470, 1483, 1486, 1489, 1496, 1500, 1503, 1505, 1509, 1515, 1517, 1540, 1608, 1722, 2967, 3005, 3010, 3020, 3027, 3042, 3049, 3061, 3088, 3091, 3102, 3113, 3119, 3121, 3132, 3139, 3145, 3172, 3511, 3882, 3916
Zero-point energy: 9.724 eV
Entropy at 298.15 K (vibrations below 60 cm^-1 counted as 60): 639.4 J/(mol K)
Rotational constants (GHz): 0.383, 0.228, 0.182